## Computed isomers (isolated molecules, 298.15 K)

### C14H21N3O2 (±0.3 kcal/mol)

isomer	relative enthalpy (kcal/mol)
CC(=O)[C@]1([C@](O)(CN)Nc2ccccc2)CCNC1	0.0
CC(=O)[C@]1([C@@](O)(CN)Nc2ccccc2)CCNC1	2.4

### C12H9F3O (±0.3 kcal/mol)

isomer	relative enthalpy (kcal/mol)
C=C/C=C(\C(=O)C(F)(F)F)c1ccccc1	2.5
C=C/C=C(/C(=O)C(F)(F)F)c1ccccc1	0.0

### C6H11NO3 (±0.2 kcal/mol)

isomer	relative enthalpy (kcal/mol)
COCC(=O)/N=C/CCO	0.0
COCC(=O)/N=C\CCO	0.5

### C8H11F3O (±0.2 kcal/mol)

isomer	relative enthalpy (kcal/mol)
C=C[C@H](CC)O/C=C/C(F)(F)F	0.0
C=C[C@H](CC)O/C=C\C(F)(F)F	2.2

### C7H9NO5 (±0.2 kcal/mol)

isomer	relative enthalpy (kcal/mol)
CC(=O)OCOC(=O)/C=C/C(N)=O	0.0
CC(=O)OCOC(=O)/C=C\C(N)=O	1.1

### C9H10N2O5S (±0.7 kcal/mol)

isomer	relative enthalpy (kcal/mol)
C[S@](=O)[C@@H](Nc1ccc([N+](=O)[O-])cc1)C(=O)O	88.0
NC(=O)CNS(=O)(=O)c1cccc(C(=O)O)c1	4.1
NC(=O)c1cccc(S(=O)(=O)NCC(=O)O)c1	4.2
CC(=O)CNS(=O)(=O)c1cccc([N+](=O)[O-])c1	93.6
CS(=O)(=O)CC(=O)Nc1cccc([N+](=O)[O-])c1	80.5
CS(=O)(=O)/C(Cc1ccc([N+](=O)[O-])cc1)=N/O	131.1
CS(=O)(=O)CNC(=O)c1cccc([N+](=O)[O-])c1	82.1
CC(=O)c1cccc(S(=O)(=O)NC[N+](=O)[O-])c1	91.5
CC(=O)Nc1ccccc1S(=O)(=O)NC(=O)O	0.0
CS(=O)(=O)c1cccc(C(=O)NC[N+](=O)[O-])c1	82.7
CS(=O)(=O)c1cccc(NC(=O)C[N+](=O)[O-])c1	85.2
CS(=O)(=O)[C@H](NC(=O)c1ccccc1)[N+](=O)[O-]	88.2

### C15H24N4O4S (±0.3 kcal/mol)

isomer	relative enthalpy (kcal/mol)
CC(=O)N[C@]1(C)[C@@H](C)c2ccc(S(C)(=O)=O)cc2N(CO)[C@H]1NN	1.2
CC(=O)N[C@]1(C)[C@@H](C)c2ccc(S(C)(=O)=O)cc2N(CO)[C@@H]1NN	0.0
CC(=O)N[C@@]1(C)[C@@H](C)c2ccc(S(C)(=O)=O)cc2N(CO)[C@H]1NN	1.1

### C15H26O (±0.3 kcal/mol)

isomer	relative enthalpy (kcal/mol)
C1CCC(O[C@H]2CCC[C@@H]3CCC[C@@H]32)CC1	0.0
C1CCC(O[C@H]2CCC[C@@H]3CCC[C@H]32)CC1	0.0
C1CCC(O[C@H]2CCC[C@H]3CCC[C@@H]32)CC1	5.2
C1CCC(O[C@H]2CCC[C@H]3CCC[C@H]32)CC1	0.8